**Heats of reaction, computed (isolated molecules, 298.15 K, machine-learned potential, ±0.6 kcal/mol)**

{"reaction": "O=CC1CSC(O)C1 + NO (hydroxylamine) -> ON=CC1CSC(O)C1 + O (water)", "type": "oxime formation", "heat_of_reaction_kcal_per_mol": -11.9}
{"reaction": "O=CC1CSC(O)C1 + O (water) -> OC1CC(C(O)O)CS1", "type": "hydration of the carbonyl group", "heat_of_reaction_kcal_per_mol": -6.5}